## Conformers (calculated, isolated molecules, atoms numbered as in the SMILES, hydrogens last, ±0.4 kJ/mol)

### O=C(CCl)C(=O)c1ccccc1

{"conformer": "1", "shape": "O1-C2-C3-Cl4 -120°; O1-C2-C5-O6 -130°; C2-C5-C7-C8 -172°", "energy_above_the_lowest_kj_per_mol": 0.00}
{"conformer": "2", "shape": "O1-C2-C3-Cl4 5°; O1-C2-C5-O6 148°; C2-C5-C7-C8 169°", "energy_above_the_lowest_kj_per_mol": 3.58}

### C1CC[C@@H]2CCCCC[C@@]23CCCN[C@H]3CC1

{"conformer": "1", "shape": "C9 on C10 axial; C4 on C10 equatorial; C16 on C15 axial", "energy_above_the_lowest_kj_per_mol": 0.00}
{"conformer": "2", "shape": "C9 on C10 axial; C4 on C10 equatorial; C16 on C15 axial", "energy_above_the_lowest_kj_per_mol": 11.59}
{"conformer": "3", "shape": "differs in other angles", "energy_above_the_lowest_kj_per_mol": 14.44}
{"conformer": "4", "shape": "differs in other angles", "energy_above_the_lowest_kj_per_mol": 29.85}

### CCc1ccc(Cc2ccccc2)o1

{"conformer": "1", "shape": "C1-C2-C3-C4 -117°; C5-C6-C7-C8 0°; C6-C7-C8-C9 -93°", "energy_above_the_lowest_kj_per_mol": 0.00}
{"conformer": "2", "shape": "C1-C2-C3-C4 115°; C5-C6-C7-C8 -110°; C6-C7-C8-C9 35°", "energy_above_the_lowest_kj_per_mol": 0.83}
{"conformer": "3", "shape": "C1-C2-C3-C4 115°; C5-C6-C7-C8 -114°; C6-C7-C8-C9 -120°", "energy_above_the_lowest_kj_per_mol": 0.94}
{"conformer": "4", "shape": "C1-C2-C3-C4 117°; C5-C6-C7-C8 114°; C6-C7-C8-C9 -66°", "energy_above_the_lowest_kj_per_mol": 1.57}

### COc1nnsc1[Si](C)(C)C/C=C/c1cccnn1

{"conformer": "1", "shape": "C1-O2-C3-N4 7°; S6-C7-Si8-C9 20°; C7-Si8-C11-C12 -54°; Si8-C11-C12-C13 102°; C12-C13-C14-C15 -180°", "energy_above_the_lowest_kj_per_mol": 0.00}
{"conformer": "2", "shape": "C1-O2-C3-N4 11°; S6-C7-Si8-C9 15°; C7-Si8-C11-C12 -56°; Si8-C11-C12-C13 -105°; C12-C13-C14-C15 175°", "energy_above_the_lowest_kj_per_mol": 2.85}
{"conformer": "3", "shape": "C1-O2-C3-N4 -10°; S6-C7-Si8-C9 -14°; C7-Si8-C11-C12 59°; Si8-C11-C12-C13 108°; C12-C13-C14-C15 -170°", "energy_above_the_lowest_kj_per_mol": 2.94}
{"conformer": "4", "shape": "C1-O2-C3-N4 1°; S6-C7-Si8-C9 -2°; C7-Si8-C11-C12 -50°; Si8-C11-C12-C13 -101°; C12-C13-C14-C15 -9°", "energy_above_the_lowest_kj_per_mol": 6.10}
{"conformer": "5", "shape": "C1-O2-C3-N4 0°; S6-C7-Si8-C9 0°; C7-Si8-C11-C12 175°; Si8-C11-C12-C13 103°; C12-C13-C14-C15 -173°", "energy_above_the_lowest_kj_per_mol": 7.29}

### COc1nnsc1[Si](C)(C)C/C=C\c1cccnn1

{"conformer": "1", "shape": "C1-O2-C3-N4 6°; S6-C7-Si8-C9 129°; C7-Si8-C11-C12 -14°; Si8-C11-C12-C13 73°; C12-C13-C14-C15 -175°", "energy_above_the_lowest_kj_per_mol": 0.00}
{"conformer": "2", "shape": "C1-O2-C3-N4 -1°; S6-C7-Si8-C9 125°; C7-Si8-C11-C12 60°; Si8-C11-C12-C13 94°; C12-C13-C14-C15 171°", "energy_above_the_lowest_kj_per_mol": 4.69}
{"conformer": "3", "shape": "C1-O2-C3-N4 2°; S6-C7-Si8-C9 -11°; C7-Si8-C11-C12 70°; Si8-C11-C12-C13 96°; C12-C13-C14-C15 167°", "energy_above_the_lowest_kj_per_mol": 7.70}